# Computed bond dissociation enthalpy by substituent (gas phase, 298.15 K, ±0.02 eV)

substituent: molecule | product | bond dissociation enthalpy (eV)
formyl: O=CCNCF | O=C[CH]NCF + [H] | 3.364
vinyl: C=CCNCF | C=C[CH]NCF + [H] | 3.441
carboxy: O=C(O)CNCF | O=C(O)[CH]NCF + [H] | 3.561
methoxycarbonyl: COC(=O)CNCF | COC(=O)[CH]NCF + [H] | 3.566
phenyl: FCNCc1ccccc1 | FCN[CH]c1ccccc1 + [H] | 3.575
cyano: N#CCNCF | N#C[CH]NCF + [H] | 3.670
nitro: O=[N+]([O-])CNCF | O=[N+]([O-])[CH]NCF + [H] | 3.749
carbamoyl: NC(=O)CNCF | NC(=O)[CH]NCF + [H] | 3.831
methylthio: CSCNCF | CS[CH]NCF + [H] | 3.958
mercapto: FCNCS | FCN[CH]S + [H] | 3.968
aminomethyl: NCCNCF | NC[CH]NCF + [H] | 4.024
cyclopropyl: FCNCC1CC1 | FCN[CH]C1CC1 + [H] | 4.063
benzyl: FCNCCc1ccccc1 | FCN[CH]Cc1ccccc1 + [H] | 4.066
trifluoromethyl: FCNCC(F)(F)F | FCN[CH]C(F)(F)F + [H] | 4.081
H: CNCF | [CH2]NCF + [H] | 4.106
hydroxymethyl: OCCNCF | OC[CH]NCF + [H] | 4.122
chloro: FCNCCl | FCN[CH]Cl + [H] | 4.141
bromo: FCNCBr | FCN[CH]Br + [H] | 4.158
acetamido: CC(=O)NCNCF | CC(=O)N[CH]NCF + [H] | 4.179
acetoxy: CC(=O)OCNCF | CC(=O)O[CH]NCF + [H] | 4.287

2-thienyl: O=C(O)C(=O)Cc1cccs1 | O=[C]C(=O)O + [CH2]c1cccs1 | 3.125
4-nitrophenyl: O=C(O)C(=O)Cc1ccc([N+](=O)[O-])cc1 | O=[C]C(=O)O + [CH2]c1ccc([N+](=O)[O-])cc1 | 3.207
4-cyanophenyl: N#Cc1ccc(CC(=O)C(=O)O)cc1 | [CH2]c1ccc(C#N)cc1 + O=[C]C(=O)O | 3.210
4-fluorophenyl: O=C(O)C(=O)Cc1ccc(F)cc1 | O=[C]C(=O)O + [CH2]c1ccc(F)cc1 | 3.277
cyano: N#CCC(=O)C(=O)O | [CH2]C#N + O=[C]C(=O)O | 3.299
mercapto: O=C(O)C(=O)CS | O=[C]C(=O)O + [CH2]S | 3.495
methoxy: COCC(=O)C(=O)O | [CH2]OC + O=[C]C(=O)O | 3.534
chloro: O=C(O)C(=O)CCl | O=[C]C(=O)O + [CH2]Cl | 3.549
bromo: O=C(O)C(=O)CBr | O=[C]C(=O)O + [CH2]Br | 3.604
hydroxy: O=C(O)C(=O)CO | O=[C]C(=O)O + [CH2]O | 3.650
acetoxy: CC(=O)OCC(=O)C(=O)O | [CH2]OC(C)=O + O=[C]C(=O)O | 3.679
cyclopropyl: O=C(O)C(=O)CC1CC1 | O=[C]C(=O)O + [CH2]C1CC1 | 3.690
dimethylphosphino: CP(C)CC(=O)C(=O)O | [CH2]P(C)C + O=[C]C(=O)O | 3.692
difluoromethyl: O=C(O)C(=O)CC(F)F | O=[C]C(=O)O + [CH2]C(F)F | 3.777
silyl: O=C(O)C(=O)C[SiH3] | O=[C]C(=O)O + [CH2][SiH3] | 3.799
tert-butyl: CC(C)(C)CC(=O)C(=O)O | [CH2]C(C)(C)C + O=[C]C(=O)O | 3.820
ethyl: CCCC(=O)C(=O)O | [CH2]CC + O=[C]C(=O)O | 3.835
methoxymethyl: COCCC(=O)C(=O)O | [CH2]COC + O=[C]C(=O)O | 3.843
dihydroxyboryl: O=C(O)C(=O)CB(O)O | O=[C]C(=O)O + [CH2]B(O)O | 3.846
trimethylsilyl: C[Si](C)(C)CC(=O)C(=O)O | [CH2][Si](C)(C)C + O=[C]C(=O)O | 3.937

hydroxymethyl: O=C(OCCO)OCOc1ccccc1 | [O]C(=O)OCCO + [CH2]Oc1ccccc1 | 3.883
methylthio: CSCOC(=O)OCOc1ccccc1 | CSCOC([O])=O + [CH2]Oc1ccccc1 | 3.897
isopropyl: CC(C)COC(=O)OCOc1ccccc1 | CC(C)COC([O])=O + [CH2]Oc1ccccc1 | 3.916
tert-butyl: CC(C)(C)COC(=O)OCOc1ccccc1 | CC(C)(C)COC([O])=O + [CH2]Oc1ccccc1 | 3.916
amino: NCOC(=O)OCOc1ccccc1 | NCOC([O])=O + [CH2]Oc1ccccc1 | 3.921
H: COC(=O)OCOc1ccccc1 | COC([O])=O + [CH2]Oc1ccccc1 | 3.925
carboxymethyl: O=C(O)CCOC(=O)OCOc1ccccc1 | [O]C(=O)OCCC(=O)O + [CH2]Oc1ccccc1 | 3.942
bromo: O=C(OCBr)OCOc1ccccc1 | [O]C(=O)OCBr + [CH2]Oc1ccccc1 | 3.993